Calculated electron affinities of radicals (gas phase, 298.15 K, ±0.5 kcal/mol)

radical	anion	electron affinity (kcal/mol)
Cc1cccc(C([NH])=O)c1	Cc1cccc(C([NH-])=O)c1	69.4
Cc1cccc(C([O])=O)c1	Cc1cccc(C(=O)[O-])c1	82.2
C[Si](C)(C)c1cccc(C([O])=O)c1	C[Si](C)(C)c1cccc(C(=O)[O-])c1	83.9